**Conformers (computed, gas phase, atoms numbered as in the SMILES, hydrogens last, machine-learned potential, ±0.4 kJ/mol)**

CC[C@@H](N)C(=O)NCC1CC1

conformer: shape | energy above the lowest (kJ/mol)
- 1: C1-C2-C3-N4 -63°; C2-C3-N4-H18 -76°; C2-C3-C5-O6 39°; C3-C5-N7-C8 -175°; C5-N7-C8-C9 92° | 0.00
- 2: C1-C2-C3-N4 68°; C2-C3-N4-H18 -43°; C2-C3-C5-O6 75°; C3-C5-N7-C8 179°; C5-N7-C8-C9 95° | 0.26
- 3: C1-C2-C3-N4 -60°; C2-C3-N4-H18 -156°; C2-C3-C5-O6 69°; C3-C5-N7-C8 178°; C5-N7-C8-C9 96° | 0.51
- 4: C1-C2-C3-N4 174°; C2-C3-N4-H18 -165°; C2-C3-C5-O6 82°; C3-C5-N7-C8 172°; C5-N7-C8-C9 -88° | 1.98
- 5: C1-C2-C3-N4 65°; C2-C3-N4-H18 -78°; C2-C3-C5-O6 42°; C3-C5-N7-C8 -176°; C5-N7-C8-C9 -149° | 2.17

CC[C@@H](N)C(=O)NCCC(=O)O

- 1: C1-C2-C3-N4 -63°; C2-C3-N4-H19 -74°; C2-C3-C5-O6 42°; C3-C5-N7-C8 -174°; C5-N7-C8-C9 79° | 0.00
- 2: C1-C2-C3-N4 64°; C2-C3-N4-H19 -167°; C2-C3-C5-O6 -91°; C3-C5-N7-C8 -168°; C5-N7-C8-C9 77° | 3.86
- 3: C1-C2-C3-N4 64°; C2-C3-N4-H19 -68°; C2-C3-C5-O6 28°; C3-C5-N7-C8 163°; C5-N7-C8-C9 -88°; hydrogen bond N7-H···N4 2.10 Å | 4.46
- 4: C1-C2-C3-N4 66°; C2-C3-N4-H19 -53°; C2-C3-C5-O6 83°; C3-C5-N7-C8 -165°; C5-N7-C8-C9 67°; hydrogen bond N7-H···N4 2.13 Å | 4.65
- 5: C1-C2-C3-N4 -59°; C2-C3-N4-H19 53°; C2-C3-C5-O6 30°; C3-C5-N7-C8 166°; C5-N7-C8-C9 -68°; hydrogen bond N7-H···N4 2.10 Å | 4.92

CC[C@@H](N)C(=O)NCCF

- 1: C1-C2-C3-N4 -60°; C2-C3-N4-H17 -40°; C2-C3-C5-O6 70°; C3-C5-N7-C8 173°; C5-N7-C8-C9 -78° | 0.00
- 2: C1-C2-C3-N4 67°; C2-C3-N4-H17 -44°; C2-C3-C5-O6 74°; C3-C5-N7-C8 172°; C5-N7-C8-C9 -77° | 0.62
- 3: C1-C2-C3-N4 -60°; C2-C3-N4-H17 -155°; C2-C3-C5-O6 71°; C3-C5-N7-C8 -179°; C5-N7-C8-C9 86° | 1.08
- 4: C1-C2-C3-N4 64°; C2-C3-N4-H17 39°; C2-C3-C5-O6 43°; C3-C5-N7-C8 -174°; C5-N7-C8-C9 80° | 1.09
- 5: C1-C2-C3-N4 159°; C2-C3-N4-H17 50°; C2-C3-C5-O6 25°; C3-C5-N7-C8 177°; C5-N7-C8-C9 -82° | 6.26

CC[C@@H](N)C(=O)NCCN

- 1: C1-C2-C3-N4 -61°; C2-C3-N4-H17 -45°; C2-C3-C5-O6 69°; C3-C5-N7-C8 173°; C5-N7-C8-C9 163° | 0.00
- 2: C1-C2-C3-N4 64°; C2-C3-N4-H17 41°; C2-C3-C5-O6 43°; C3-C5-N7-C8 -177°; C5-N7-C8-C9 -149° | 0.51
- 3: C1-C2-C3-N4 67°; C2-C3-N4-H17 -47°; C2-C3-C5-O6 77°; C3-C5-N7-C8 -175°; C5-N7-C8-C9 91° | 1.23
- 4: C1-C2-C3-N4 -60°; C2-C3-N4-H17 -40°; C2-C3-C5-O6 71°; C3-C5-N7-C8 -175°; C5-N7-C8-C9 94° | 1.64
- 5: C1-C2-C3-N4 179°; C2-C3-N4-H17 -46°; C2-C3-C5-O6 85°; C3-C5-N7-C8 177°; C5-N7-C8-C9 -83° | 3.44

CC[C@@H](N)C(=O)NCCO

- 1: C1-C2-C3-N4 -179°; C2-C3-N4-H17 -45°; C2-C3-C5-O6 87°; C3-C5-N7-C8 -179°; C5-N7-C8-C9 -82° | 0.00
- 2: C1-C2-C3-N4 -64°; C2-C3-N4-H17 42°; C2-C3-C5-O6 41°; C3-C5-N7-C8 -178°; C5-N7-C8-C9 -144° | 2.26
- 3: C1-C2-C3-N4 68°; C2-C3-N4-H17 -47°; C2-C3-C5-O6 74°; C3-C5-N7-C8 178°; C5-N7-C8-C9 144° | 2.37
- 4: C1-C2-C3-N4 177°; C2-C3-N4-H17 -47°; C2-C3-C5-O6 87°; C3-C5-N7-C8 -175°; C5-N7-C8-C9 87° | 3.13
- 5: C1-C2-C3-N4 158°; C2-C3-N4-H17 46°; C2-C3-C5-O6 28°; C3-C5-N7-C8 179°; C5-N7-C8-C9 82° | 5.30

CC[C@@H](N)C(=O)NCN(C)C

- 1: C1-C2-C3-N4 68°; C2-C3-N4-H18 -160°; C2-C3-C5-O6 74°; C3-C5-N7-C8 175°; C5-N7-C8-N9 -97° | 0.00
- 2: C1-C2-C3-N4 178°; C2-C3-N4-H18 -45°; C2-C3-C5-O6 86°; C3-C5-N7-C8 179°; C5-N7-C8-N9 98° | 1.54